## Reaction enthalpies from bond strengths (computed, gas phase, 298.15 K, bond dissociation enthalpies in kJ/mol, from a machine-learned potential, ±3 kJ/mol)

COC(=O)c1cccc(CCS(C)(=O)=O)c1 + O -> CS(=O)(=O)O + CCc1cccc(C(=O)OC)c1: ΔH -2.0 kJ/mol
  broken: S-C in COC(=O)c1cccc(CCS(C)(=O)=O)c1 305.8, O-H in O 496.4
  formed: S-O in CS(=O)(=O)O 378.3, C-H in CCc1cccc(C(=O)OC)c1 425.9